## Calculated effects of one substituent (gas phase, 298.15 K, from a machine-learned potential, ±2 kJ/mol)

### Bond dissociation enthalpy

{"substituent": "H", "molecule": "CC(=O)c1ncccn1", "product": "CC(=O)c1n[c]ccn1 + [H]", "bond_dissociation_enthalpy_kj_per_mol": 445}
{"substituent": "ethyl", "molecule": "CCc1ccnc(C(C)=O)n1", "product": "CCc1c[c]nc(C(C)=O)n1 + [H]", "bond_dissociation_enthalpy_kj_per_mol": 446}
{"substituent": "isopropyl", "molecule": "CC(=O)c1nccc(C(C)C)n1", "product": "CC(=O)c1n[c]cc(C(C)C)n1 + [H]", "bond_dissociation_enthalpy_kj_per_mol": 447}
{"substituent": "tert-butyl", "molecule": "CC(=O)c1nccc(C(C)(C)C)n1", "product": "CC(=O)c1n[c]cc(C(C)(C)C)n1 + [H]", "bond_dissociation_enthalpy_kj_per_mol": 447}
{"substituent": "ethynyl", "molecule": "C#Cc1ccnc(C(C)=O)n1", "product": "C#Cc1c[c]nc(C(C)=O)n1 + [H]", "bond_dissociation_enthalpy_kj_per_mol": 447}
{"substituent": "aminomethyl", "molecule": "CC(=O)c1nccc(CN)n1", "product": "CC(=O)c1n[c]cc(CN)n1 + [H]", "bond_dissociation_enthalpy_kj_per_mol": 447}
{"substituent": "vinyl", "molecule": "C=Cc1ccnc(C(C)=O)n1", "product": "C=Cc1c[c]nc(C(C)=O)n1 + [H]", "bond_dissociation_enthalpy_kj_per_mol": 448}
{"substituent": "methoxycarbonyl", "molecule": "COC(=O)c1ccnc(C(C)=O)n1", "product": "COC(=O)c1c[c]nc(C(C)=O)n1 + [H]", "bond_dissociation_enthalpy_kj_per_mol": 448}
{"substituent": "benzyl", "molecule": "CC(=O)c1nccc(Cc2ccccc2)n1", "product": "CC(=O)c1n[c]cc(Cc2ccccc2)n1 + [H]", "bond_dissociation_enthalpy_kj_per_mol": 448}
{"substituent": "bromo", "molecule": "CC(=O)c1nccc(Br)n1", "product": "CC(=O)c1n[c]cc(Br)n1 + [H]", "bond_dissociation_enthalpy_kj_per_mol": 448}
{"substituent": "cyclopropyl", "molecule": "CC(=O)c1nccc(C2CC2)n1", "product": "CC(=O)c1n[c]cc(C2CC2)n1 + [H]", "bond_dissociation_enthalpy_kj_per_mol": 448}
{"substituent": "trifluoromethyl", "molecule": "CC(=O)c1nccc(C(F)(F)F)n1", "product": "CC(=O)c1n[c]cc(C(F)(F)F)n1 + [H]", "bond_dissociation_enthalpy_kj_per_mol": 448}
{"substituent": "phenyl", "molecule": "CC(=O)c1nccc(-c2ccccc2)n1", "product": "CC(=O)c1n[c]cc(-c2ccccc2)n1 + [H]", "bond_dissociation_enthalpy_kj_per_mol": 448}
{"substituent": "cyano", "molecule": "CC(=O)c1nccc(C#N)n1", "product": "CC(=O)c1n[c]cc(C#N)n1 + [H]", "bond_dissociation_enthalpy_kj_per_mol": 449}
{"substituent": "chloro", "molecule": "CC(=O)c1nccc(Cl)n1", "product": "CC(=O)c1n[c]cc(Cl)n1 + [H]", "bond_dissociation_enthalpy_kj_per_mol": 449}
{"substituent": "dimethylamino", "molecule": "CC(=O)c1nccc(N(C)C)n1", "product": "CC(=O)c1n[c]cc(N(C)C)n1 + [H]", "bond_dissociation_enthalpy_kj_per_mol": 449}
{"substituent": "formyl", "molecule": "CC(=O)c1nccc(C=O)n1", "product": "CC(=O)c1n[c]cc(C=O)n1 + [H]", "bond_dissociation_enthalpy_kj_per_mol": 450}
{"substituent": "acetyl", "molecule": "CC(=O)c1ccnc(C(C)=O)n1", "product": "CC(=O)c1c[c]nc(C(C)=O)n1 + [H]", "bond_dissociation_enthalpy_kj_per_mol": 450}
{"substituent": "mercapto", "molecule": "CC(=O)c1nccc(S)n1", "product": "CC(=O)c1n[c]cc(S)n1 + [H]", "bond_dissociation_enthalpy_kj_per_mol": 450}
{"substituent": "amino", "molecule": "CC(=O)c1nccc(N)n1", "product": "CC(=O)c1n[c]cc(N)n1 + [H]", "bond_dissociation_enthalpy_kj_per_mol": 450}
{"substituent": "methylthio", "molecule": "CSc1ccnc(C(C)=O)n1", "product": "CSc1c[c]nc(C(C)=O)n1 + [H]", "bond_dissociation_enthalpy_kj_per_mol": 450}
{"substituent": "methylsulfonyl", "molecule": "CC(=O)c1nccc(S(C)(=O)=O)n1", "product": "CC(=O)c1n[c]cc(S(C)(=O)=O)n1 + [H]", "bond_dissociation_enthalpy_kj_per_mol": 451}
{"substituent": "carbamoyl", "molecule": "CC(=O)c1nccc(C(N)=O)n1", "product": "CC(=O)c1n[c]cc(C(N)=O)n1 + [H]", "bond_dissociation_enthalpy_kj_per_mol": 451}
{"substituent": "hydroxymethyl", "molecule": "CC(=O)c1nccc(CO)n1", "product": "CC(=O)c1n[c]cc(CO)n1 + [H]", "bond_dissociation_enthalpy_kj_per_mol": 451}
{"substituent": "acetoxy", "molecule": "CC(=O)Oc1ccnc(C(C)=O)n1", "product": "CC(=O)Oc1c[c]nc(C(C)=O)n1 + [H]", "bond_dissociation_enthalpy_kj_per_mol": 452}
{"substituent": "nitro", "molecule": "CC(=O)c1nccc([N+](=O)[O-])n1", "product": "CC(=O)c1n[c]cc([N+](=O)[O-])n1 + [H]", "bond_dissociation_enthalpy_kj_per_mol": 452}
{"substituent": "acetamido", "molecule": "CC(=O)Nc1ccnc(C(C)=O)n1", "product": "CC(=O)Nc1c[c]nc(C(C)=O)n1 + [H]", "bond_dissociation_enthalpy_kj_per_mol": 452}
{"substituent": "fluoro", "molecule": "CC(=O)c1nccc(F)n1", "product": "CC(=O)c1n[c]cc(F)n1 + [H]", "bond_dissociation_enthalpy_kj_per_mol": 452}
{"substituent": "carboxy", "molecule": "CC(=O)c1nccc(C(=O)O)n1", "product": "CC(=O)c1n[c]cc(C(=O)O)n1 + [H]", "bond_dissociation_enthalpy_kj_per_mol": 453}
{"substituent": "methoxy", "molecule": "COc1ccnc(C(C)=O)n1", "product": "COc1c[c]nc(C(C)=O)n1 + [H]", "bond_dissociation_enthalpy_kj_per_mol": 453}
{"substituent": "hydroxy", "molecule": "CC(=O)c1nccc(O)n1", "product": "CC(=O)c1n[c]cc(O)n1 + [H]", "bond_dissociation_enthalpy_kj_per_mol": 453}

### Deprotonation enthalpy

{"substituent": "nitro", "molecule": "CC(C)c1cccc(CC[N+](=O)[O-])c1", "product": "CC(C)c1cccc(C[CH-][N+](=O)[O-])c1", "deprotonation_enthalpy_kj_per_mol": 1470}
{"substituent": "formyl", "molecule": "CC(C)c1cccc(CCC=O)c1", "product": "CC(C)c1cccc(C[CH-]C=O)c1", "deprotonation_enthalpy_kj_per_mol": 1496}
{"substituent": "acetyl", "molecule": "CC(=O)CCc1cccc(C(C)C)c1", "product": "CC(=O)[CH-]Cc1cccc(C(C)C)c1", "deprotonation_enthalpy_kj_per_mol": 1507}
{"substituent": "carboxy", "molecule": "CC(C)c1cccc(CCC(=O)O)c1", "product": "CC(C)c1cccc(C[CH-]C(=O)O)c1", "deprotonation_enthalpy_kj_per_mol": 1520}
{"substituent": "methylsulfonyl", "molecule": "CC(C)c1cccc(CCS(C)(=O)=O)c1", "product": "CC(C)c1cccc(C[CH-]S(C)(=O)=O)c1", "deprotonation_enthalpy_kj_per_mol": 1530}
{"substituent": "methoxycarbonyl", "molecule": "COC(=O)CCc1cccc(C(C)C)c1", "product": "COC(=O)[CH-]Cc1cccc(C(C)C)c1", "deprotonation_enthalpy_kj_per_mol": 1533}
{"substituent": "carbamoyl", "molecule": "CC(C)c1cccc(CCC(N)=O)c1", "product": "CC(C)c1cccc(C[CH-]C(N)=O)c1", "deprotonation_enthalpy_kj_per_mol": 1548}
{"substituent": "cyano", "molecule": "CC(C)c1cccc(CCC#N)c1", "product": "CC(C)c1cccc(C[CH-]C#N)c1", "deprotonation_enthalpy_kj_per_mol": 1548}

### Proton affinity

{"substituent": "cyano", "molecule": "N#CCOCc1ccco1", "product": "N#CC[OH+]Cc1ccco1", "proton_affinity_kj_per_mol": 756}
{"substituent": "nitro", "molecule": "O=[N+]([O-])COCc1ccco1", "product": "O=[N+]([O-])C[OH+]Cc1ccco1", "proton_affinity_kj_per_mol": 769}
{"substituent": "H", "molecule": "COCc1ccco1", "product": "C[OH+]Cc1ccco1", "proton_affinity_kj_per_mol": 818}
{"substituent": "phenoxy", "molecule": "c1ccc(OCOCc2ccco2)cc1", "product": "c1ccc(OC[OH+]Cc2ccco2)cc1", "proton_affinity_kj_per_mol": 829}
{"substituent": "methoxy", "molecule": "COCOCc1ccco1", "product": "COC[OH+]Cc1ccco1", "proton_affinity_kj_per_mol": 829}
{"substituent": "methoxycarbonyl", "molecule": "COC(=O)COCc1ccco1", "product": "COC(=O)C[OH+]Cc1ccco1", "proton_affinity_kj_per_mol": 851}